## Computed proton affinities (gas phase, 298.15 K, from a machine-learned potential, ±2 kJ/mol)

### CC(C)c1cccc(NCS(C)(=O)=O)c1

{"ion_formed": "CC(C)c1cccc([NH2+]CS(C)(=O)=O)c1", "atom": "N", "proton_affinity_kj_per_mol": 889}

### CC(C)c1cccc(NCS)c1

{"ion_formed": "CC(C)c1cccc([NH2+]CS)c1", "atom": "N", "proton_affinity_kj_per_mol": 908}